Conformers of F[C@@H](Cl)S[C@H]1NC[C@@H](Cl)CS1, computed (gas phase, atoms numbered as in the SMILES, hydrogens last, from a machine-learned potential, ±0.4 kJ/mol):

conformer	shape	ΔE (kJ/mol)
1	F1-C2-S4-C5 65°; C2-S4-C5-N6 53°; S4 on C5 axial; Cl9 on C8 equatorial	0.0
2	F1-C2-S4-C5 67°; C2-S4-C5-N6 63°; S4 on C5 equatorial; Cl9 on C8 axial	7.2
3	F1-C2-S4-C5 179°; C2-S4-C5-N6 -178°; S4 on C5 axial; Cl9 on C8 equatorial	10.1
4	F1-C2-S4-C5 70°; C2-S4-C5-N6 -69°; S4 on C5 equatorial; Cl9 on C8 axial	11.6